Calculated bond dissociation enthalpy by substituent (gas phase, 298.15 K, ±2 kJ/mol)

| substituent | molecule | product | bond dissociation enthalpy (kJ/mol) |
| --- | --- | --- | --- |
| tert-butyl | CC(=O)c1c[nH]c2cc(C(C)(C)C)ccc12 | CC(=O)c1c[nH]c2[c]c(C(C)(C)C)ccc12 + [H] | 469.9 |
| isopropyl | CC(=O)c1c[nH]c2cc(C(C)C)ccc12 | CC(=O)c1c[nH]c2[c]c(C(C)C)ccc12 + [H] | 473.6 |
| carbamoyl | CC(=O)c1c[nH]c2cc(C(N)=O)ccc12 | CC(=O)c1c[nH]c2[c]c(C(N)=O)ccc12 + [H] | 473.9 |
| H | CC(=O)c1c[nH]c2ccccc12 | CC(=O)c1c[nH]c2[c]cccc12 + [H] | 475.0 |
| acetoxy | CC(=O)Oc1ccc2c(C(C)=O)c[nH]c2c1 | CC(=O)Oc1[c]c2[nH]cc(C(C)=O)c2cc1 + [H] | 475.9 |
| methoxy | COc1ccc2c(C(C)=O)c[nH]c2c1 | COc1[c]c2[nH]cc(C(C)=O)c2cc1 + [H] | 476.6 |
| ethynyl | C#Cc1ccc2c(C(C)=O)c[nH]c2c1 | C#Cc1[c]c2[nH]cc(C(C)=O)c2cc1 + [H] | 480.7 |
| chloro | CC(=O)c1c[nH]c2cc(Cl)ccc12 | CC(=O)c1c[nH]c2[c]c(Cl)ccc12 + [H] | 482.8 |

| substituent | molecule | product | bond dissociation enthalpy (kJ/mol) |
| --- | --- | --- | --- |
| hydroxymethyl | COCC(N)CCO | COCC([NH])CCO + [H] | 420.4 |
| acetamido | COCC(N)CNC(C)=O | COCC([NH])CNC(C)=O + [H] | 421.0 |
| acetyl | COCC(N)CC(C)=O | COCC([NH])CC(C)=O + [H] | 421.8 |
| methoxy | COCC(N)COC | COCC([NH])COC + [H] | 422.8 |
| dimethylamino | COCC(N)CN(C)C | COCC([NH])CN(C)C + [H] | 422.9 |
| fluoro | COCC(N)CF | COCC([NH])CF + [H] | 423.7 |
| hydroxy | COCC(N)CO | COCC([NH])CO + [H] | 424.5 |
| chloro | COCC(N)CCl | COCC([NH])CCl + [H] | 428.4 |

| substituent | molecule | product | bond dissociation enthalpy (kJ/mol) |
| --- | --- | --- | --- |
| formyl | O=CCCc1cccc(C=O)c1 | O=C[CH]Cc1cccc(C=O)c1 + [H] | 379.7 |
| methoxycarbonyl | COC(=O)CCc1cccc(C=O)c1 | COC(=O)[CH]Cc1cccc(C=O)c1 + [H] | 395.7 |
| methoxy | COCCc1cccc(C=O)c1 | CO[CH]Cc1cccc(C=O)c1 + [H] | 398.1 |
| hydroxy | O=Cc1cccc(CCO)c1 | O=Cc1cccc(C[CH]O)c1 + [H] | 399.6 |
| benzyl | O=Cc1cccc(CCCc2ccccc2)c1 | O=Cc1cccc(C[CH]Cc2ccccc2)c1 + [H] | 413.0 |
| acetoxy | CC(=O)OCCc1cccc(C=O)c1 | CC(=O)O[CH]Cc1cccc(C=O)c1 + [H] | 413.9 |
| bromo | O=Cc1cccc(CCBr)c1 | O=Cc1cccc(C[CH]Br)c1 + [H] | 414.4 |
| methylsulfonyl | CS(=O)(=O)CCc1cccc(C=O)c1 | CS(=O)(=O)[CH]Cc1cccc(C=O)c1 + [H] | 420.3 |